**Computed geometry (gas phase, Å, at the energy minimum)**

FC(F)(F)CNc1nn[nH]n1, C3H4F3N5:

Rotational constants (GHz): 2.824, 0.621, 0.594

15
FC(F)(F)CNc1nn[nH]n1 C3H4F3N5
N 1.306 1.069 -0.116
H -0.837 -0.982 -1.366
H -0.067 -2.462 0.452
C -0.057 -1.378 0.536
H 2.119 2.934 -0.421
C -1.263 -0.984 1.363
N 0.157 1.235 -2.028
H 0.837 -1.076 1.075
N 0.851 2.338 -1.892
F -1.334 0.332 1.563
C 0.452 0.481 -0.942
F -2.400 -1.355 0.758
N 1.512 2.212 -0.769
N -0.050 -0.782 -0.772
F -1.227 -1.581 2.558

FC(F)(F)COc1cccc2c1CCCCC2, C13H15F3O:

Rotational constants (GHz): 0.864, 0.251, 0.207

32
FC(F)(F)COc1cccc2c1CCCCC2 C13H15F3O
C 0.469 0.663 1.022
H -2.114 0.216 -0.910
H 1.309 -0.041 3.486
C 0.008 -0.900 -3.116
H -1.802 -0.503 0.654
C -1.161 -1.685 -2.533
C 1.658 1.372 1.151
C 0.323 0.413 3.367
C -0.604 -0.224 4.374
H 2.090 1.572 2.120
C 0.563 0.869 -1.371
F -0.120 -0.019 5.605
H 2.262 1.933 -2.133
C 0.015 0.588 -2.745
H 0.954 -1.349 -2.802
F -0.713 -1.538 4.193
C -1.387 -0.370 -0.341
H -0.327 -2.226 -0.616
H 0.382 1.480 3.594
H 0.618 1.136 -3.468
C -1.223 -1.740 -1.011
H -1.131 -2.704 -2.923
O -0.221 0.172 2.102
H -0.034 -0.983 -4.204
C 2.300 1.831 0.006
H -2.070 -2.367 -0.726
C -0.102 0.405 -0.233
H -1.004 0.978 -2.827
H 3.224 2.385 0.100
H -2.093 -1.242 -2.900
F -1.829 0.297 4.327
C 1.759 1.578 -1.243

FC(F)(F)C[P@@](CCNc1ccc2nnncc2n1)c1nnon1, C11H10F3N8OP:

Rotational constants (GHz): 0.454, 0.131, 0.125

34
FC(F)(F)C[P@@](CCNc1ccc2nnncc2n1)c1nnon1 C11H10F3N8OP
C -1.875 -0.341 -1.728
H 2.895 -3.349 -0.167
H -1.517 -0.049 -2.715
O 0.843 -1.258 2.421
N 0.494 0.643 1.492
P -2.312 0.453 0.929
H -2.900 -0.693 -1.824
H 0.393 -3.379 -0.250
H 2.508 1.542 -2.639
N -1.085 -1.463 -1.261
N 1.402 -0.048 2.008
C 2.995 0.685 -2.192
C -0.685 -0.093 1.553
C 2.235 -0.387 -1.690
N 4.981 -0.344 -1.599
C -2.612 2.268 3.056
C -1.819 0.874 -0.801
N 4.307 0.702 -2.147
C 2.321 -2.543 -0.602
N -0.477 -1.247 2.115
N 4.356 -1.366 -1.113
C 2.999 -1.417 -1.142
F -2.508 3.522 3.504
H -2.966 2.777 1.045
H -1.252 2.615 1.467
F -1.813 1.506 3.817
H -0.826 1.323 -0.824
H -2.538 1.617 -1.154
N 0.879 -0.381 -1.742
C 0.965 -2.554 -0.652
F -3.868 1.869 3.277
H -1.548 -2.226 -0.803
C -2.242 2.180 1.600
C 0.272 -1.438 -1.236

FC(F)(F)CSc1nnon1, C3H2F3N3OS:

Rotational constants (GHz): 2.012, 0.603, 0.542

13
FC(F)(F)CSc1nnon1 C3H2F3N3OS
N 0.743 2.435 -0.917
F -1.647 -2.249 1.022
F -1.526 -0.507 2.284
F -1.786 -0.278 0.158
C 0.326 -1.012 0.915
H 0.759 -1.600 1.721
H 0.568 -1.473 -0.038
N 0.689 0.357 -1.704
O 0.611 2.420 -2.272
C 0.797 1.177 -0.594
S 1.070 0.624 1.032
N 0.571 1.107 -2.703
C -1.174 -1.001 1.097

FC(F)(F)Cc1cncnc1S, C6H5F3N2S:

Rotational constants (GHz): 1.254, 0.642, 0.472

17
FC(F)(F)Cc1cncnc1S C6H5F3N2S
C 1.342 0.289 -0.615
H -2.394 2.450 -0.484
N -1.420 -2.119 0.237
H 0.609 -2.277 -0.082
C -1.171 0.561 -0.243
S -1.068 2.287 -0.546
C 2.142 0.611 0.626
N -2.374 0.056 0.030
C -2.430 -1.255 0.258
F 2.342 -0.480 1.376
F 1.534 1.516 1.395
F 3.344 1.098 0.302
C -0.025 -0.241 -0.300
C -0.229 -1.591 -0.049
H -3.410 -1.656 0.481
H 1.291 1.198 -1.213
H 1.917 -0.447 -1.174